# Electron affinities of radicals, computed (gas phase, 298.15 K, from a machine-learned potential, ±2 kJ/mol)

radical: anion; electron affinity (kJ/mol)
C=CC=CC=CCC[O]: C=CC=CC=CCC[O-]; 204.0
O=C(O)[CH]C=C=CCO: O=C(O)[CH-]C=C=CCO; 204.2
CN(C)c1cscc1[S]: CN(C)c1cscc1[S-]; 219.2
[O]C(=O)CC=C=CCO: O=C([O-])CC=C=CCO; 375.9